Computed effects of one substituent (isolated molecules, 298.15 K, machine-learned potential, ±2 kJ/mol)

Bond dissociation enthalpy:

| substituent | molecule | product | bond dissociation enthalpy (kJ/mol) |
| --- | --- | --- | --- |
| isopropyl | CC(C)c1ccnc(C(N)=O)c1 | CC(C)c1[c]cnc(C(N)=O)c1 + [H] | 474 |
| methyl | Cc1ccnc(C(N)=O)c1 | Cc1[c]cnc(C(N)=O)c1 + [H] | 476 |
| methylthio | CSc1ccnc(C(N)=O)c1 | CSc1[c]cnc(C(N)=O)c1 + [H] | 477 |
| aminomethyl | NCc1ccnc(C(N)=O)c1 | NCc1[c]cnc(C(N)=O)c1 + [H] | 478 |
| ethynyl | C#Cc1ccnc(C(N)=O)c1 | C#Cc1[c]cnc(C(N)=O)c1 + [H] | 482 |
| methoxycarbonyl | COC(=O)c1ccnc(C(N)=O)c1 | COC(=O)c1[c]cnc(C(N)=O)c1 + [H] | 483 |
| chloro | NC(=O)c1cc(Cl)ccn1 | NC(=O)c1cc(Cl)[c]cn1 + [H] | 484 |
| nitro | NC(=O)c1cc([N+](=O)[O-])ccn1 | NC(=O)c1cc([N+](=O)[O-])[c]cn1 + [H] | 489 |

| substituent | molecule | product | bond dissociation enthalpy (kJ/mol) |
| --- | --- | --- | --- |
| mercapto | CN(C)C(S)NC(=O)c1ccccc1 | CN(C)C([NH])S + O=[C]c1ccccc1 | 385 |
| methylthio | CSC(NC(=O)c1ccccc1)N(C)C | CSC([NH])N(C)C + O=[C]c1ccccc1 | 398 |
| acetoxy | CC(=O)OC(NC(=O)c1ccccc1)N(C)C | CC(=O)OC([NH])N(C)C + O=[C]c1ccccc1 | 402 |
| nitro | CN(C)C(NC(=O)c1ccccc1)[N+](=O)[O-] | CN(C)C([NH])[N+](=O)[O-] + O=[C]c1ccccc1 | 406 |
| tert-butyl | CN(C)C(NC(=O)c1ccccc1)C(C)(C)C | CN(C)C([NH])C(C)(C)C + O=[C]c1ccccc1 | 407 |
| carboxy | CN(C)C(NC(=O)c1ccccc1)C(=O)O | CN(C)C([NH])C(=O)O + O=[C]c1ccccc1 | 407 |
| trifluoromethyl | CN(C)C(NC(=O)c1ccccc1)C(F)(F)F | CN(C)C([NH])C(F)(F)F + O=[C]c1ccccc1 | 409 |
| methoxycarbonyl | COC(=O)C(NC(=O)c1ccccc1)N(C)C | COC(=O)C([NH])N(C)C + O=[C]c1ccccc1 | 413 |

Proton affinity:

| substituent | molecule | product | proton affinity (kJ/mol) |
| --- | --- | --- | --- |
| nitro | NC(=O)c1c[nH]c([N+](=O)[O-])n1 | NC(=O)c1c[nH]c([N+](=O)[O-])[nH+]1 | 853 |
| acetyl | CC(=O)c1nc(C(N)=O)c[nH]1 | CC(=O)c1[nH]cc(C(N)=O)[nH+]1 | 902 |
| bromo | NC(=O)c1c[nH]c(Br)n1 | NC(=O)c1c[nH]c(Br)[nH+]1 | 908 |
| methoxy | COc1nc(C(N)=O)c[nH]1 | COc1[nH]cc(C(N)=O)[nH+]1 | 932 |
| methyl | Cc1nc(C(N)=O)c[nH]1 | Cc1[nH]cc(C(N)=O)[nH+]1 | 945 |
| phenyl | NC(=O)c1c[nH]c(-c2ccccc2)n1 | NC(=O)c1c[nH]c(-c2ccccc2)[nH+]1 | 953 |
| isopropyl | CC(C)c1nc(C(N)=O)c[nH]1 | CC(C)c1[nH]cc(C(N)=O)[nH+]1 | 955 |
| dimethylamino | CN(C)c1nc(C(N)=O)c[nH]1 | CN(C)c1[nH]cc(C(N)=O)[nH+]1 | 975 |